**Calculated conformers (isolated molecules, atoms numbered as in the SMILES, hydrogens last, ±0.1 kcal/mol)**

C[Si](C)(C)[C@H]1CCCN[C@H]1OCc1cnsn1:

conformer	shape	relative energy (kcal/mol)
1	C1-Si2-C5-C6 -43°; N9-C10-O11-C12 -53°; C10-O11-C12-C13 -60°; O11-C12-C13-C14 -76°; Si2 on C5 equatorial; O11 on C10 axial	0.00
2	C1-Si2-C5-C6 -41°; N9-C10-O11-C12 -63°; C10-O11-C12-C13 92°; O11-C12-C13-C14 65°; Si2 on C5 equatorial; O11 on C10 axial	0.19
3	C1-Si2-C5-C6 80°; N9-C10-O11-C12 -65°; C10-O11-C12-C13 -177°; O11-C12-C13-C14 -20°; Si2 on C5 equatorial; O11 on C10 axial	0.65
4	C1-Si2-C5-C6 -48°; N9-C10-O11-C12 -66°; C10-O11-C12-C13 -83°; O11-C12-C13-C14 -78°; Si2 on C5 equatorial; O11 on C10 axial	1.25
5	C1-Si2-C5-C6 -42°; N9-C10-O11-C12 -58°; C10-O11-C12-C13 96°; O11-C12-C13-C14 -107°; Si2 on C5 equatorial; O11 on C10 axial	2.28

C[Si](C)(C)[C@H]1CCCN[C@@H]1OCc1cnsn1:

conformer	shape	relative energy (kcal/mol)
1	C1-Si2-C5-C6 -53°; N9-C10-O11-C12 65°; C10-O11-C12-C13 -92°; O11-C12-C13-C14 -66°; Si2 on C5 axial; O11 on C10 axial	0.00
2	C1-Si2-C5-C6 70°; N9-C10-O11-C12 64°; C10-O11-C12-C13 172°; O11-C12-C13-C14 4°; Si2 on C5 axial; O11 on C10 axial	0.56
3	C1-Si2-C5-C6 -176°; N9-C10-O11-C12 -180°; C10-O11-C12-C13 -56°; O11-C12-C13-C14 -54°; Si2 on C5 axial; O11 on C10 axial	0.86
4	C1-Si2-C5-C6 67°; N9-C10-O11-C12 163°; C10-O11-C12-C13 -171°; O11-C12-C13-C14 -7°; Si2 on C5 axial; O11 on C10 axial	1.25

O=P(O)(O)O/C=C/Oc1ccccc1:

conformer	shape	relative energy (kcal/mol)
1	O1-P2-O3-H15 -24°; O1-P2-O4-H16 -24°; O1-P2-O5-C6 -56°; P2-O5-C6-C7 73°; C6-C7-O8-C9 141°	0.00
2	O1-P2-O3-H15 -31°; O1-P2-O4-H16 -22°; O1-P2-O5-C6 -46°; P2-O5-C6-C7 -143°; C6-C7-O8-C9 -142°	0.54
3	O1-P2-O3-H15 -29°; O1-P2-O4-H16 -24°; O1-P2-O5-C6 -47°; P2-O5-C6-C7 -137°; C6-C7-O8-C9 -141°	0.55
4	O1-P2-O3-H15 32°; O1-P2-O4-H16 21°; O1-P2-O5-C6 46°; P2-O5-C6-C7 133°; C6-C7-O8-C9 4°	1.65
5	O1-P2-O3-H15 22°; O1-P2-O4-H16 180°; O1-P2-O5-C6 54°; P2-O5-C6-C7 -162°; C6-C7-O8-C9 -139°	2.24

CC(=O)[C@H](CS)CC=O:

conformer	shape	relative energy (kcal/mol)
1	C1-C2-C4-C5 -100°; C2-C4-C5-S6 175°; C4-C5-S6-H16 -67°; C2-C4-C7-C8 -65°; C4-C7-C8-O9 1°	0.00
2	C1-C2-C4-C5 -112°; C2-C4-C5-S6 63°; C4-C5-S6-H16 67°; C2-C4-C7-C8 -65°; C4-C7-C8-O9 0°	0.29
3	C1-C2-C4-C5 -99°; C2-C4-C5-S6 171°; C4-C5-S6-H16 175°; C2-C4-C7-C8 -64°; C4-C7-C8-O9 2°	0.97
4	C1-C2-C4-C5 -12°; C2-C4-C5-S6 175°; C4-C5-S6-H16 -63°; C2-C4-C7-C8 61°; C4-C7-C8-O9 -4°	1.82
5	C1-C2-C4-C5 -48°; C2-C4-C5-S6 -61°; C4-C5-S6-H16 -178°; C2-C4-C7-C8 -163°; C4-C7-C8-O9 4°	1.95

CC(=O)NC[C@H]1O[C@H](N[C@H](C)n2ncnn2)C[C@H](C)[C@H]1NO:

conformer	shape	relative energy (kcal/mol)
1	C1-C2-N4-C5 -180°; C2-N4-C5-C6 -95°; N4-C5-C6-O7 -59°; O7-C8-N9-C10 70°; C8-N9-C10-C11 -174°; C5 on C6 axial; N9 on C8 equatorial; C19 on C18 equatorial; N21 on C20 equatorial; hydrogen bond N4-H···N13 2.29 Å; hydrogen bond N21-H···O3 2.10 Å	0.00
2	C1-C2-N4-C5 168°; C2-N4-C5-C6 -95°; N4-C5-C6-O7 55°; O7-C8-N9-C10 140°; C8-N9-C10-C11 -174°; C5 on C6 axial; N9 on C8 equatorial; C19 on C18 equatorial; N21 on C20 equatorial	0.78
3	C1-C2-N4-C5 178°; C2-N4-C5-C6 -103°; N4-C5-C6-O7 57°; O7-C8-N9-C10 82°; C8-N9-C10-C11 -85°; C5 on C6 axial; N9 on C8 equatorial; C19 on C18 equatorial; N21 on C20 equatorial; hydrogen bond N9-H···N13 2.28 Å	5.50
4	C1-C2-N4-C5 179°; C2-N4-C5-C6 -156°; N4-C5-C6-O7 156°; O7-C8-N9-C10 140°; C8-N9-C10-C11 -178°; C5 on C6 axial; N9 on C8 equatorial; C19 on C18 equatorial; N21 on C20 equatorial	6.14
5	C1-C2-N4-C5 -177°; C2-N4-C5-C6 -75°; N4-C5-C6-O7 178°; O7-C8-N9-C10 74°; C8-N9-C10-C11 72°	6.23

CC(=O)NC[C@H]1O[C@H](N[C@H](C)n2ncnn2)C[C@H](C)[C@@H]1NO:

conformer	shape	relative energy (kcal/mol)
1	C1-C2-N4-C5 180°; C2-N4-C5-C6 -92°; N4-C5-C6-O7 -63°; O7-C8-N9-C10 61°; C8-N9-C10-C11 -160°; C5 on C6 axial; N9 on C8 equatorial; C19 on C18 equatorial; N21 on C20 axial; hydrogen bond N4-H···N13 2.28 Å	0.00
2	C1-C2-N4-C5 -179°; C2-N4-C5-C6 126°; N4-C5-C6-O7 57°; O7-C8-N9-C10 56°; C8-N9-C10-C11 49°; hydrogen bond N4-H···N13 2.11 Å	0.14
3	C1-C2-N4-C5 -178°; C2-N4-C5-C6 156°; N4-C5-C6-O7 61°; O7-C8-N9-C10 105°; C8-N9-C10-C11 74°; C5 on C6 axial; N9 on C8 equatorial; C19 on C18 equatorial; N21 on C20 axial	0.38
4	C1-C2-N4-C5 -179°; C2-N4-C5-C6 -76°; N4-C5-C6-O7 -178°; O7-C8-N9-C10 62°; C8-N9-C10-C11 52°; C5 on C6 equatorial; N9 on C8 axial; C19 on C18 axial; N21 on C20 equatorial	4.16
5	C1-C2-N4-C5 173°; C2-N4-C5-C6 -72°; N4-C5-C6-O7 169°; O7-C8-N9-C10 78°; C8-N9-C10-C11 78°; C5 on C6 equatorial; N9 on C8 axial; C19 on C18 axial; N21 on C20 equatorial	4.34